Enthalpies of isomers, calculated (gas phase, 298.15 K):

C7H13NO2 (±0.8 kJ/mol)

isomer	relative enthalpy (kJ/mol)
NC(=O)[C@H]1CC[C@@H](CO)C1	0
NC(=O)[C@H]1CC[C@H](CO)C1	12

C11H20O4S (±3 kJ/mol)

isomer	relative enthalpy (kJ/mol)
C[C@]12OCS[C@H](CCO)[C@@H]1C[C@H](O)C[C@H]2O	0
CC(C)(C)[C@]12OCC[C@H]1OC[C@H]2S(C)(=O)=O	23
CO[C@H]1COC[C@H]2C[C@@H](S(C)(=O)=O)CC[C@@H]21	28
CCO[C@]12CCC[C@H]1O[C@@H](S(C)(=O)=O)CC2	30